Calculated tautomeric equilibria (isolated molecules, 298.15 K, machine-learned potential, ±0.5 kcal/mol)

tautomer A                       tautomer B                       ΔH (A to B) (kcal/mol)  ΔG (A to B) (kcal/mol)
NC(=O)ON=Cn1ncnn1                N=C(O)ON=Cn1ncnn1                17.0                    17.5
NC(=O)Oc1cc(C(=O)O)n[nH]1        N=C(O)OC1=CC(C(=O)O)N=N1         49.2                    49.5
NC(=O)Oc1cc(C(=O)O)n[nH]1        NC(=O)OC1=CC(C(=O)O)N=N1         30.4                    30.1
NC(=O)Oc1cc(C(=O)O)n[nH]1        N=C(O)Oc1cc(C(=O)O)[nH]n1        17.5                    18.3
NC(=O)Oc1cc(C(=O)O)n[nH]1        N=C(O)Oc1cc(C(=O)O)n[nH]1        19.5                    20.3
NC(=O)Oc1cc(F)cc(OC(F)(F)F)c1Cl  N=C(O)Oc1cc(F)cc(OC(F)(F)F)c1Cl  18.8                    19.0